Calculated positions (Å), relaxed positions (Å), forces (eV/Å, ±0.009) and work on the way back, half of force times distance (eV), distorted molecules. Atoms in the order of the SMILES, hydrogens last

C=C[C@H](CN)O/C=C\C(C)=O:

| atom | x (Å) | y (Å) | z (Å) | x0 (Å) | y0 (Å) | z0 (Å) | Fx (eV/Å) | Fy (eV/Å) | Fz (eV/Å) | work (eV) |
| --- | --- | --- | --- | --- | --- | --- | --- | --- | --- | --- |
| C1 | 1.644 | 0.900 | -2.762 | 1.695 | 0.830 | -2.760 | 0.962 | -8.234 | -3.297 | 0.309 |
| C2 | 1.379 | 0.127 | -1.690 | 1.404 | 0.011 | -1.752 | 1.311 | -4.368 | -4.553 | 0.411 |
| C3 | 1.100 | 0.535 | -0.303 | 1.151 | 0.481 | -0.357 | 5.551 | -0.715 | -4.204 | 0.274 |
| C4 | 1.964 | 0.003 | 0.663 | 2.154 | -0.087 | 0.638 | 10.785 | -4.176 | -1.787 | 1.235 |
| N5 | 2.032 | 0.286 | 2.003 | 1.964 | 0.322 | 2.017 | -6.102 | 0.749 | 3.266 | 0.244 |
| O6 | 0.016 | 0.009 | -0.083 | -0.139 | 0.034 | 0.101 | -14.323 | -3.125 | 4.021 | 1.441 |
| C7 | -1.250 | 0.765 | -0.420 | -1.193 | 0.636 | -0.485 | 10.691 | 0.060 | -0.824 | 0.328 |
| C8 | -2.394 | 0.354 | -0.403 | -2.477 | 0.340 | -0.232 | -11.052 | -3.372 | 3.107 | 0.748 |
| C9 | -3.053 | -0.738 | 0.731 | -3.023 | -0.675 | 0.686 | 4.301 | 0.618 | -2.423 | 0.138 |
| C10 | -2.010 | -1.485 | 1.486 | -2.092 | -1.533 | 1.503 | -6.928 | -3.247 | 1.400 | 0.374 |
| O11 | -4.171 | -1.068 | 0.811 | -4.232 | -0.804 | 0.775 | -2.887 | 0.684 | -0.528 | 0.188 |
| H12 | 1.984 | 0.490 | -3.984 | 1.900 | 0.457 | -3.752 | -1.479 | 1.077 | 4.146 | 0.525 |
| H13 | 1.621 | 1.835 | -2.653 | 1.742 | 1.902 | -2.614 | 0.287 | 7.572 | 0.584 | 0.282 |
| H14 | 1.176 | -1.125 | -2.011 | 1.353 | -1.060 | -1.909 | 0.881 | 3.666 | 1.550 | 0.276 |
| H15 | 1.208 | 1.497 | -0.338 | 1.173 | 1.576 | -0.319 | -0.121 | 6.351 | 0.398 | 0.257 |
| H16 | 3.208 | 0.282 | 0.341 | 3.154 | 0.200 | 0.313 | -3.201 | -0.365 | 0.118 | 0.100 |
| H17 | 2.162 | -1.143 | 0.537 | 2.100 | -1.177 | 0.587 | -1.183 | 1.745 | 0.061 | 0.009 |
| H18 | 0.911 | 0.127 | 2.253 | 1.020 | 0.115 | 2.309 | 3.198 | 0.018 | 0.244 | 0.181 |
| H19 | 1.976 | 1.293 | 2.104 | 2.090 | 1.322 | 2.113 | 0.661 | 0.438 | 0.172 | 0.045 |
| H20 | -0.842 | 1.476 | -1.048 | -0.946 | 1.409 | -1.204 | -0.014 | 2.096 | -1.141 | 0.020 |
| H21 | -3.246 | 0.947 | -0.823 | -3.221 | 0.911 | -0.767 | 1.156 | -0.419 | 0.178 | 0.027 |
| H22 | -1.417 | -1.999 | 0.835 | -1.411 | -2.082 | 0.855 | 1.474 | -1.711 | -1.651 | 0.059 |
| H23 | -1.461 | -0.919 | 2.064 | -1.477 | -0.908 | 2.149 | 2.791 | 2.867 | 3.081 | 0.124 |
| H24 | -2.853 | -2.224 | 2.197 | -2.686 | -2.219 | 2.100 | 3.245 | 1.789 | -1.918 | 0.368 |

Sum of the work: 7.963 eV. Energy above the relaxed shape: 8.428 eV

Cc1ccc(/C=N\C(=O)CBr)cc1:

| atom | x (Å) | y (Å) | z (Å) | x0 (Å) | y0 (Å) | z0 (Å) | Fx (eV/Å) | Fy (eV/Å) | Fz (eV/Å) | work (eV) |
| --- | --- | --- | --- | --- | --- | --- | --- | --- | --- | --- |
| C1 | 1.792 | -1.502 | -2.991 | 1.792 | -1.502 | -2.991 | 2.698 | 1.827 | -0.687 | 0.000 |
| C2 | 0.909 | -0.758 | -2.033 | 0.909 | -0.758 | -2.033 | 0.181 | 0.104 | -0.034 | 0.000 |
| C3 | -0.454 | -0.603 | -2.277 | -0.454 | -0.603 | -2.277 | 0.041 | -0.017 | -0.036 | 0.000 |
| C4 | -1.260 | 0.082 | -1.377 | -1.260 | 0.082 | -1.377 | -0.019 | -0.017 | -0.005 | 0.000 |
| C5 | -0.729 | 0.610 | -0.201 | -0.729 | 0.610 | -0.201 | -0.002 | 0.018 | 0.034 | 0.000 |
| C6 | -1.667 | 1.285 | 0.706 | -1.667 | 1.285 | 0.706 | 0.012 | -0.002 | 0.003 | 0.000 |
| N7 | -1.551 | 1.581 | 1.938 | -1.551 | 1.581 | 1.938 | -0.007 | 0.000 | -0.018 | 0.000 |
| C8 | -0.474 | 1.365 | 2.777 | -0.474 | 1.365 | 2.777 | 0.017 | 0.006 | 0.012 | 0.000 |
| O9 | 0.477 | 2.110 | 2.868 | 0.477 | 2.110 | 2.868 | -0.013 | -0.012 | -0.002 | 0.000 |
| C10 | -0.666 | 0.231 | 3.762 | -0.666 | 0.231 | 3.762 | -0.029 | 0.014 | -0.018 | 0.000 |
| Br11 | -1.014 | -1.456 | 2.870 | -1.014 | -1.456 | 2.870 | 0.008 | 0.007 | -0.001 | 0.000 |
| C12 | 0.642 | 0.471 | 0.044 | 0.642 | 0.471 | 0.044 | 0.000 | -0.039 | -0.029 | 0.000 |
| C13 | 1.441 | -0.203 | -0.864 | 1.441 | -0.203 | -0.864 | -0.010 | -0.007 | 0.039 | 0.000 |
| H14 | 2.861 | -0.807 | -3.280 | 2.682 | -0.923 | -3.231 | -3.217 | -2.120 | 0.852 | 0.432 |
| H15 | 2.123 | -2.446 | -2.556 | 2.123 | -2.446 | -2.556 | 0.182 | 0.118 | -0.037 | 0.000 |
| H16 | 1.267 | -1.723 | -3.918 | 1.267 | -1.723 | -3.918 | 0.145 | 0.108 | -0.062 | 0.000 |
| H17 | -0.884 | -1.015 | -3.180 | -0.884 | -1.015 | -3.180 | -0.011 | 0.003 | -0.012 | 0.000 |
| H18 | -2.316 | 0.198 | -1.582 | -2.316 | 0.198 | -1.582 | 0.001 | 0.004 | -0.001 | 0.000 |
| H19 | -2.620 | 1.549 | 0.250 | -2.620 | 1.549 | 0.250 | -0.012 | 0.003 | -0.003 | 0.000 |
| H20 | 0.238 | 0.113 | 4.343 | 0.238 | 0.113 | 4.343 | 0.019 | -0.008 | 0.017 | 0.000 |
| H21 | -1.524 | 0.424 | 4.399 | -1.524 | 0.424 | 4.399 | 0.009 | -0.005 | -0.009 | 0.000 |
| H22 | 1.090 | 0.910 | 0.922 | 1.090 | 0.910 | 0.922 | 0.003 | 0.006 | 0.014 | 0.000 |
| H23 | 2.501 | -0.297 | -0.670 | 2.501 | -0.297 | -0.670 | 0.001 | 0.009 | -0.017 | 0.000 |

Sum of the work: 0.432 eV. Energy above the relaxed shape: 0.529 eV

C=CCCNC(=O)CCF:

| atom | x (Å) | y (Å) | z (Å) | x0 (Å) | y0 (Å) | z0 (Å) | Fx (eV/Å) | Fy (eV/Å) | Fz (eV/Å) | work (eV) |
| --- | --- | --- | --- | --- | --- | --- | --- | --- | --- | --- |
| C1 | 1.251 | 1.821 | 1.393 | 1.265 | 1.784 | 1.406 | 1.091 | -0.881 | 1.296 | 0.032 |
| C2 | 1.971 | 0.643 | 1.448 | 1.969 | 0.652 | 1.425 | -0.648 | 1.202 | 0.242 | 0.003 |
| C3 | 2.110 | -0.266 | 0.217 | 2.116 | -0.264 | 0.251 | 0.044 | 1.901 | -0.401 | -0.005 |
| C4 | 1.192 | -1.428 | 0.316 | 1.215 | -1.496 | 0.385 | 1.178 | -2.524 | 3.871 | 0.233 |
| N5 | -0.161 | -1.116 | 0.469 | -0.187 | -1.129 | 0.398 | -4.398 | 1.945 | -1.806 | 0.109 |
| C6 | -0.918 | -0.984 | -0.717 | -0.878 | -1.004 | -0.764 | 4.259 | -2.804 | -1.678 | 0.153 |
| O7 | -0.448 | -1.426 | -1.824 | -0.457 | -1.391 | -1.841 | -1.339 | 1.397 | 2.973 | 0.005 |
| C8 | -2.226 | -0.402 | -0.682 | -2.243 | -0.354 | -0.647 | -3.641 | 2.505 | 1.717 | 0.121 |
| C9 | -2.270 | 0.878 | -1.582 | -2.303 | 0.868 | -1.530 | -0.966 | 0.537 | 1.402 | 0.050 |
| F10 | -1.314 | 1.838 | -1.021 | -1.403 | 1.818 | -1.050 | -1.471 | -1.480 | -1.206 | 0.098 |
| H11 | 1.178 | 2.470 | 2.331 | 1.165 | 2.398 | 2.291 | -0.034 | -0.935 | -1.573 | 0.065 |
| H12 | 0.783 | 2.156 | 0.450 | 0.778 | 2.126 | 0.501 | 0.314 | -0.193 | 0.737 | 0.021 |
| H13 | 2.450 | 0.291 | 2.440 | 2.438 | 0.335 | 2.352 | -0.836 | 0.621 | -1.784 | 0.097 |
| H14 | 3.163 | -0.551 | 0.151 | 3.151 | -0.599 | 0.158 | -0.212 | -0.275 | -0.233 | 0.007 |
| H15 | 1.805 | 0.259 | -0.747 | 1.849 | 0.257 | -0.670 | 0.598 | -0.190 | 1.264 | 0.062 |
| H16 | 1.304 | -2.157 | -0.455 | 1.362 | -2.164 | -0.459 | 0.015 | -0.186 | -0.671 | 0.002 |
| H17 | 1.370 | -2.002 | 1.311 | 1.442 | -2.038 | 1.303 | 0.521 | 0.689 | -1.484 | 0.012 |
| H18 | -0.571 | -0.579 | 1.270 | -0.509 | -0.578 | 1.176 | 1.227 | -0.816 | -1.084 | 0.089 |
| H19 | -2.576 | -0.037 | 0.415 | -2.485 | -0.086 | 0.381 | 0.910 | -0.960 | -2.365 | 0.105 |
| H20 | -3.030 | -1.101 | -1.057 | -2.983 | -1.074 | -1.000 | 1.011 | 0.596 | 0.337 | 0.041 |
| H21 | -3.329 | 1.347 | -1.513 | -3.291 | 1.321 | -1.520 | 1.941 | -0.582 | -0.073 | 0.045 |
| H22 | -2.052 | 0.620 | -2.628 | -2.009 | 0.618 | -2.547 | 0.436 | 0.433 | 0.519 | 0.030 |

Sum of the work: 1.376 eV. Energy above the relaxed shape: 1.428 eV

C=C(C)C(=C=O)C[Si](C)(C)C:

| atom | x (Å) | y (Å) | z (Å) | x0 (Å) | y0 (Å) | z0 (Å) | Fx (eV/Å) | Fy (eV/Å) | Fz (eV/Å) | work (eV) |
| --- | --- | --- | --- | --- | --- | --- | --- | --- | --- | --- |
| C1 | -0.246 | -2.305 | 1.539 | -0.281 | -2.073 | 1.584 | -0.613 | 3.690 | -1.849 | 0.397 |
| C2 | -1.185 | -1.150 | 1.188 | -1.266 | -1.191 | 1.369 | 0.547 | -5.173 | 8.479 | 0.851 |
| C3 | -2.369 | -0.769 | 2.514 | -2.299 | -0.906 | 2.423 | 1.683 | -6.226 | -8.376 | 0.866 |
| C4 | -1.462 | -0.626 | -0.005 | -1.398 | -0.462 | 0.105 | -3.786 | 5.525 | -1.341 | 0.258 |
| C5 | -2.493 | 0.388 | -0.148 | -2.414 | 0.374 | -0.036 | 4.393 | -4.256 | 1.624 | 0.294 |
| O6 | -3.254 | 1.228 | -0.142 | -3.300 | 1.116 | -0.185 | -1.900 | 1.590 | -0.514 | -0.034 |
| C7 | -0.408 | -0.524 | -0.929 | -0.427 | -0.609 | -1.052 | -0.296 | -4.732 | -6.682 | 0.615 |
| Si8 | 0.980 | 0.582 | -1.085 | 1.035 | 0.583 | -0.971 | 4.081 | -0.807 | 3.092 | 0.288 |
| C9 | 2.196 | 0.291 | -2.592 | 2.169 | 0.216 | -2.411 | 0.542 | -4.875 | 7.026 | 0.811 |
| C10 | 0.409 | 2.248 | -1.089 | 0.348 | 2.313 | -1.123 | -2.685 | 4.506 | -3.057 | 0.280 |
| C11 | 1.893 | 0.487 | 0.737 | 1.971 | 0.426 | 0.635 | 11.513 | -0.101 | -15.194 | 1.227 |
| H12 | 0.713 | -2.439 | 0.748 | 0.479 | -2.286 | 0.847 | -2.800 | -0.108 | 2.595 | 0.448 |
| H13 | -0.303 | -2.724 | 2.628 | -0.220 | -2.598 | 2.527 | 0.496 | 0.905 | -2.368 | 0.197 |
| H14 | -2.039 | -1.431 | 3.146 | -2.120 | -1.510 | 3.309 | 1.637 | -3.363 | 3.895 | 0.384 |
| H15 | -3.146 | -1.272 | 1.986 | -3.304 | -1.124 | 2.056 | -1.601 | 0.880 | 0.159 | 0.197 |
| H16 | -2.287 | 0.108 | 2.840 | -2.280 | 0.145 | 2.715 | -0.111 | 7.342 | 1.954 | 0.013 |
| H17 | -0.089 | -1.675 | -1.125 | -0.105 | -1.651 | -1.104 | -0.012 | 2.281 | 0.521 | 0.033 |
| H18 | -0.958 | -0.465 | -1.954 | -0.944 | -0.414 | -1.996 | 0.900 | 0.280 | 0.837 | -0.004 |
| H19 | 1.484 | 0.207 | -3.202 | 1.644 | 0.303 | -3.363 | -4.747 | 0.742 | -6.359 | 0.168 |
| H20 | 2.556 | -0.769 | -2.525 | 2.575 | -0.794 | -2.345 | 0.098 | 0.928 | 0.221 | 0.009 |
| H21 | 2.927 | 0.933 | -2.426 | 3.011 | 0.910 | -2.431 | 2.968 | 3.208 | -0.530 | 0.089 |
| H22 | -0.392 | 2.444 | -0.368 | -0.333 | 2.544 | -0.302 | 0.384 | -0.177 | 0.403 | 0.016 |
| H23 | 1.126 | 3.145 | -1.043 | 1.150 | 3.052 | -1.105 | -0.861 | -1.587 | -0.053 | 0.065 |
| H24 | -0.292 | 2.479 | -2.111 | -0.202 | 2.443 | -2.058 | 2.011 | -0.612 | 2.189 | 0.160 |
| H25 | 1.353 | 0.536 | 1.389 | 1.311 | 0.556 | 1.492 | -10.787 | 1.749 | 12.893 | 0.908 |
| H26 | 2.720 | 1.298 | 0.663 | 2.752 | 1.186 | 0.687 | -1.452 | -1.184 | 0.595 | 0.050 |
| H27 | 2.403 | -0.457 | 0.839 | 2.448 | -0.550 | 0.732 | 0.398 | -0.427 | -0.165 | 0.038 |

Sum of the work: 8.625 eV. Energy above the relaxed shape: 8.963 eV